Computed enthalpies of isomers of C8H7FO (isolated molecules, 298.15 K, ±0.2 kcal/mol):

{"isomer": "C=C(F)/C=C/c1ccco1", "relative_enthalpy_kcal_per_mol": 0.0}
{"isomer": "C=C(F)/C=C\\c1ccco1", "relative_enthalpy_kcal_per_mol": 5.4}